## Enthalpies of isomers, calculated (isolated molecules, 298.15 K)

### C5H9NO3 (±0.4 kcal/mol)

isomer: ΔH relative to the lowest isomer listed (kcal/mol)
COC(=O)C1(NO)CC1: 50.8
CC(=O)[C@@]1(O)CCON1: 38.5
CCO[C@@H]1N[C@@H]2O[C@@H]2O1: 37.1
C1NC[C@@H]2OCO[C@@H]2O1: 27.5
O=C(O)[C@@H]1NCCCO1: 0.0

### C15H15F3 (±0.8 kcal/mol)

FC(F)(F)c1ccc(C2=C[C@@H](C3CCC3)C2)cc1: 58.5
C=CC/C(=C\c1ccc(C(F)(F)F)cc1)C1CC1: 56.0
C=C(/C=C/C1CCC1)c1ccc(C(F)(F)F)cc1: 50.7
C#CC[C@@H]1CC[C@H](c2ccc(C(F)(F)F)cc2)C1: 48.2
C#C[C@H]1CC[C@@H](c2ccc(C(F)(F)F)cc2)CC1: 43.1
CC[C@H]1C=C[C@@H](c2ccc(C(F)(F)F)cc2)C=C1: 28.7
CC(C)(C)c1cccc2ccc(C(F)(F)F)cc12: 4.3
CC(C)(C)c1ccc2cccc(C(F)(F)F)c2c1: 0.0

### C6H7NO2 (±0.19 kcal/mol)

C#C[C@@H]1C[N@@]1CC(=O)O: 0.0
C#C[C@@H]1C[N@]1CC(=O)O: 0.0

### C12H16N2O3 (±0.3 kcal/mol)

COc1ccc([C@@H](N)C(=O)NC[C@@H]2CO2)cc1: 0.8
COc1ccc([C@@H](N)C(=O)NC[C@H]2CO2)cc1: 0.0

### C16H26N4O3S (±1 kcal/mol)

C=CCN(C/C=N/O)[C@@H](C)[C@@](CO)(c1ccc(N)cc1)[C@H](S)NO: 87.0
CC(C)OCC[C@@H]1CS[C@@H]2OCC[C@@H]2[C@@H](C)[C@@H]1C(=O)n1cnnn1: 27.6
CO[C@@H]1C[C@@H](S(C)(=O)=O)[C@@H]2CCCC[C@H]2[C@@H]1CNc1cnncn1: 5.8
CC(C)(C)[C@@H]1Cc2nn[nH]c2SC[C@@H]1C(=O)OCC[C@H]1CNCO1: 5.6
N#C[C@@H]1CS[C@H](C(=O)N[C@@H]2CC[C@@H]2OC[C@@H]2CN[C@@H](O)[C@H]2CN)C1: 0.0

### C5H10OS (±0.17 kcal/mol)

C[C@@H]1C[C@H](S)CO1: 0.0
C[C@@H]1C[C@@H](S)CO1: 0.0

### C11H11F (±0.2 kcal/mol)

C=C/C(C)=C/c1ccc(F)cc1: 1.0
C=C/C(C)=C\c1ccc(F)cc1: 0.0

### C8H15NO (±0.2 kcal/mol)

NC/C=C(/O)CC1CCC1: 5.0
NC/C=C(\O)CC1CCC1: 0.0